Proton affinities (calculated, gas phase, 298.15 K, ±0.4 kcal/mol):

FC1CCNC1

ion formed: atom, proton affinity (kcal/mol)
FC1CC[NH2+]C1: N, 222.7

FN1CCC(Br)C1

F[NH+]1CCC(Br)C1: N, 204.4